# Bond strengths of Brc1cc(C2CC2)ccn1, computed (isolated molecules, 298.15 K, ±2 kJ/mol)

bond: radicals formed; bond dissociation enthalpy (kJ/mol)
C-Br: [Br] (bromine atom) + [c]1cc(C2CC2)ccn1; 326
C-H: Brc1cc([C]2CC2)ccn1 + [H] (hydrogen atom); 414
C-H: Brc1cc(C2CC2)c[c]n1 + [H] (hydrogen atom); 453
C-H: Brc1cc(C2[CH]C2)ccn1 + [H] (hydrogen atom); 454
C-H: Brc1cc(C2CC2)[c]cn1 + [H] (hydrogen atom); 475
C-H: Brc1[c]c(C2CC2)ccn1 + [H] (hydrogen atom); 476
C-C: Brc1c[c]ccn1 + [CH]1CC1; 476